## Calculated enthalpies of isomers (gas phase, 298.15 K)

### C13H14ClF (±1 kJ/mol)

| isomer | enthalpy above the lowest of these (kJ/mol) |
| --- | --- |
| Fc1ccc([C@@H]2CCC=C[C@@H]2CCl)cc1 | 10.1 |
| Fc1ccc([C@@H]2CCC=C[C@H]2CCl)cc1 | 0.0 |

### C10H12S (±2 kJ/mol)

| isomer | enthalpy above the lowest of these (kJ/mol) |
| --- | --- |
| C#C[C@@H](C=C)S/C=C\C1CC1 | 358.3 |
| c1csc([C@@H]2C[C@H]2C2CC2)c1 | 157.8 |
| C=CC[C@@H]1C[C@@H]1c1cccs1 | 131.5 |
| C/C=C/[C@@H]1C[C@H]1c1cccs1 | 118.1 |
| C=C[C@@H]1CC[C@H]1c1cccs1 | 116.7 |
| c1csc([C@H]2[C@@H]3CCC[C@@H]32)c1 | 60.6 |
| S[C@@H]1C[C@H]1Cc1ccccc1 | 55.0 |
| S[C@@H]1CC[C@H]1c1ccccc1 | 38.4 |
| CCC(=S)Cc1ccccc1 | 12.3 |
| CCCC(=S)c1ccccc1 | 7.4 |
| CC(=S)Cc1ccc(C)cc1 | 0.1 |
| C/C(=C\S)c1ccc(C)cc1 | 0.0 |

### C10H11NO (±0.9 kJ/mol)

| isomer | enthalpy above the lowest of these (kJ/mol) |
| --- | --- |
| C=CC/C(O)=C\c1ccncc1 | 8.9 |
| C=CC/C(O)=C/c1ccncc1 | 0.0 |